## Computed reaction enthalpies from bond strengths (gas phase, 298.15 K, bond dissociation enthalpies in kJ/mol, machine-learned potential, ±2 kJ/mol)

C=CCCC(=O)CC#N + OO (hydrogen peroxide) → N#CCO + C=CCCC(=O)O: ΔH -283.0 kJ/mol
  broken: C-C in C=CCCC(=O)CC#N 313.5, O-O in OO (hydrogen peroxide) 209.5
  formed: C-O in N#CCO 348.4, C-O in C=CCCC(=O)O 457.6

COc1ccc(C2CC2C=CC#N)cc1 + N (ammonia) → N#CC=CC1CC1N + COc1ccccc1 (anisole): ΔH 45.0 kJ/mol
  broken: C-C in COc1ccc(C2CC2C=CC#N)cc1 476.1, N-H in N (ammonia) 448.6
  formed: C-N in N#CC=CC1CC1N 404.2, C-H in COc1ccccc1 (anisole) 475.5